**Reaction enthalpies from bond strengths, computed (isolated molecules, 298.15 K, bond dissociation enthalpies in kJ/mol, ±2 kJ/mol)**

C=CC(C)CC(C)C + chloromethane (CCl) → CCC(C)C + C=CC(C)Cl; broken C-C in C=CC(C)CC(C)C 307.8, C-Cl in chloromethane (CCl) 349.7; formed C-C in CCC(C)C 373.1, C-Cl in C=CC(C)Cl 293.1; ΔH 657.5 - 666.2 = -8.7 kJ/mol

C=CC(C)CC1CC1 + hydrogen peroxide (OO) → water (O) + C=C(O)C(C)CC1CC1; broken H-C in C=CC(C)CC1CC1 451.1, O-O in hydrogen peroxide (OO) 209.5; formed H-O in water (O) 496.4, C-O in C=C(O)C(C)CC1CC1 457.6; ΔH 660.6 - 954.0 = -293.4 kJ/mol

C=CC(C)CCN + hydrogen ([H][H]) → ammonia (N) + C=CC(C)CC; broken N-C in C=CC(C)CCN 357.3, H-H in hydrogen ([H][H]) 435.4; formed N-H in ammonia (N) 448.6, C-H in C=CC(C)CC 423.6; ΔH 792.7 - 872.2 = -79.5 kJ/mol

C=CC(C)CSC + chlorine (ClCl) → C=CC(C)(Cl)CSC + hydrogen chloride (Cl); broken C-H in C=CC(C)CSC 341.1, Cl-Cl in chlorine (ClCl) 242.0; formed C-Cl in C=CC(C)(Cl)CSC 284.7, H-Cl in hydrogen chloride (Cl) 431.1; ΔH 583.1 - 715.8 = -132.7 kJ/mol

C=CCC(C)C(C)(C)C + hydrogen chloride (Cl) → C=CC(Cl)C(C)C(C)(C)C + hydrogen ([H][H]); broken C-H in C=CCC(C)C(C)(C)C 353.2, Cl-H in hydrogen chloride (Cl) 431.1; formed C-Cl in C=CC(Cl)C(C)C(C)(C)C 283.9, H-H in hydrogen ([H][H]) 435.4; ΔH 784.3 - 719.3 = 65.0 kJ/mol

C=CCC(C)C(C)=O + methane (C) → CCC(C)C(C)=O + ethylene (C=C); broken C-C in C=CCC(C)C(C)=O 423.9, C-H in methane (C) 438.0; formed C-C in CCC(C)C(C)=O 378.0, C-H in ethylene (C=C) 462.1; ΔH 861.9 - 840.1 = 21.8 kJ/mol

C=CCC(C)C(C)C + hydrogen ([H][H]) → CC(C)C(C)C + ethylene (C=C); broken C-C in C=CCC(C)C(C)C 419.0, H-H in hydrogen ([H][H]) 435.4; formed C-H in CC(C)C(C)C 423.5, C-H in ethylene (C=C) 462.1; ΔH 854.4 - 885.6 = -31.2 kJ/mol